Vibrations (computed, isolated molecules, harmonic)

**N[C@H]1CCC(=O)[C@H](S)C1, C6H11NOS**

Frequencies (harmonic, cm-1): 62, 123, 187, 221, 245, 264, 297, 319, 381, 408, 465, 556, 615, 715, 725, 820, 825, 866, 891, 927, 962, 995, 1022, 1052, 1073, 1114, 1124, 1151, 1202, 1240, 1264, 1284, 1338, 1349, 1370, 1384, 1400, 1417, 1475, 1488, 1500, 1659, 1771, 2679, 2984, 3038, 3043, 3057, 3068, 3084, 3091, 3130, 3497, 3582
Zero-point energy: 105.5 kcal/mol
Entropy at 298.15 K (vibrations below 60 cm^-1 counted as 60): 393.8 J/(mol K)
Rotational constants (GHz): 2.119, 1.106, 0.820

**N[C@H]1CCC(=O)[C@@H](S)C1, C6H11NOS**

Frequencies (harmonic, cm-1): 58, 130, 180, 224, 226, 254, 286, 335, 359, 417, 470, 497, 556, 709, 721, 825, 826, 858, 903, 922, 970, 993, 1064, 1073, 1080, 1108, 1135, 1156, 1223, 1244, 1276, 1282, 1324, 1334, 1346, 1364, 1413, 1427, 1478, 1492, 1508, 1659, 1775, 2680, 2940, 3028, 3036, 3039, 3042, 3087, 3092, 3124, 3500, 3586
Zero-point energy: 105.3 kcal/mol
Entropy at 298.15 K (vibrations below 60 cm^-1 counted as 60): 396.5 J/(mol K)
Rotational constants (GHz): 2.119, 1.030, 0.737

**N[C@H]1CCC(=O)[C@H](c2ccccc2)C1, C12H15NO**

Frequencies (harmonic, cm-1): 41, 59, 87, 104, 184, 201, 254, 264, 277, 359, 378, 393, 411, 466, 510, 550, 609, 628, 652, 709, 727, 757, 766, 828, 841, 855, 877, 922, 923, 949, 984, 986, 1003, 1017, 1021, 1052, 1055, 1072, 1096, 1111, 1128, 1151, 1172, 1202, 1209, 1228, 1244, 1273, 1300, 1325, 1342, 1351, 1360, 1383, 1400, 1405, 1418, 1475, 1487, 1489, 1500, 1535, 1633, 1655, 1658, 1774, 2979, 3032, 3037, 3043, 3055, 3078, 3081, 3126, 3166, 3180, 3189, 3198, 3207, 3495, 3580
Zero-point energy: 156.6 kcal/mol
Entropy at 298.15 K (vibrations below 60 cm^-1 counted as 60): 457.2 J/(mol K)
Rotational constants (GHz): 1.466, 0.428, 0.381